Computed bonds broken and formed (gas phase, 298.15 K, bond dissociation enthalpies in kcal/mol, ±0.5 kcal/mol)

OC1CCCC(F)O1 + [H][H] → F + OC1CCCCO1
Broken: F-C in OC1CCCC(F)O1 117.9, H-H in [H][H] 104.1
Formed: F-H in F 136.3, C-H in OC1CCCCO1 96.7
ΔH = 222.0 - 233.0 = -11.0 kcal/mol

OC1CCCCO1 + OO → OC1CCCC(O)O1 + O
Broken: C-H in OC1CCCCO1 96.7, O-O in OO 50.1
Formed: C-O in OC1CCCC(O)O1 99.4, H-O in O 118.6
ΔH = 146.8 - 218.0 = -71.2 kcal/mol

BrC1COC(Br)C1 + F → FC1COC(Br)C1 + Br
Broken: C-Br in BrC1COC(Br)C1 67.6, F-H in F 136.3
Formed: C-F in FC1COC(Br)C1 111.8, Br-H in Br 87.2
ΔH = 203.9 - 199.0 = 4.9 kcal/mol